Molecules relaxed and distorted: calculated positions (Å); atoms in the order of the SMILES, hydrogens last

COc1ccc(C(=O)C=O)cc1

0.251 eV higher:
20
positions
C 0.779 -2.439 2.641
O 0.938 -2.391 1.208
C 0.530 -1.311 0.507
C 0.726 -1.381 -0.879
C 0.337 -0.332 -1.680
C -0.249 0.816 -1.124
C -0.664 1.888 -2.043
O -0.600 1.788 -3.256
C -1.198 3.237 -1.554
O -1.088 3.685 -0.442
C -0.438 0.877 0.256
C -0.055 -0.182 1.073
H 1.131 -3.309 2.982
H -0.311 -2.275 2.861
H 1.301 -1.542 3.066
H 1.181 -2.269 -1.293
H 0.475 -0.376 -2.751
H -1.662 3.802 -2.379
H -0.882 1.752 0.702
H -0.219 -0.111 2.137

Relaxed:
20
positions
C 0.748 -2.364 2.612
O 0.938 -2.391 1.208
C 0.530 -1.311 0.507
C 0.726 -1.381 -0.879
C 0.337 -0.332 -1.680
C -0.249 0.816 -1.124
C -0.664 1.888 -2.043
O -0.600 1.788 -3.256
C -1.198 3.237 -1.554
O -1.088 3.685 -0.442
C -0.438 0.877 0.256
C -0.055 -0.182 1.073
H 1.131 -3.309 2.982
H -0.311 -2.275 2.861
H 1.301 -1.542 3.066
H 1.181 -2.269 -1.293
H 0.475 -0.376 -2.751
H -1.662 3.802 -2.379
H -0.882 1.752 0.702
H -0.219 -0.111 2.137

COCN(C=O)CC1CC1

0.490 eV higher:
23
positions
C -0.186 2.370 -0.819
O -1.138 1.926 0.061
C -1.877 0.806 -0.361
N -1.085 -0.417 -0.488
C -0.729 -0.841 -1.765
O -0.020 -1.852 -1.961
C -0.558 -1.021 0.627
C 0.716 -0.440 1.164
C 1.981 -0.778 0.481
C 1.714 -1.302 1.875
H 0.581 1.564 -0.984
H 0.247 3.257 -0.408
H -0.699 2.601 -1.780
H -2.691 0.610 0.296
H -2.319 1.013 -1.379
H -1.190 -0.258 -2.600
H -0.332 -2.090 0.383
H -1.353 -1.003 1.428
H 0.626 0.590 1.556
H 2.762 -0.031 0.463
H 1.948 -1.459 -0.343
H 2.212 -0.908 2.733
H 1.471 -2.378 1.951

Relaxed:
23
positions
C -0.199 2.359 -0.831
O -1.178 1.900 0.081
C -1.887 0.788 -0.400
N -1.088 -0.396 -0.543
C -0.739 -0.857 -1.774
O -0.028 -1.818 -1.986
C -0.559 -1.048 0.649
C 0.707 -0.425 1.170
C 2.006 -0.770 0.499
C 1.696 -1.316 1.866
H 0.585 1.615 -0.986
H 0.238 3.254 -0.399
H -0.652 2.609 -1.795
H -2.672 0.612 0.332
H -2.334 1.010 -1.375
H -1.188 -0.266 -2.586
H -0.372 -2.087 0.381
H -1.341 -1.020 1.411
H 0.601 0.580 1.552
H 2.757 0.003 0.426
H 1.956 -1.450 -0.338
H 2.232 -0.912 2.710
H 1.455 -2.366 1.940

N#CCC[C@H](O)C(F)(F)F

Relaxed:
16
positions
N 3.210 -0.689 -0.392
C 2.139 -1.020 -0.676
C 0.761 -1.386 -1.008
C -0.188 -0.197 -0.863
C -0.209 0.329 0.557
O -0.657 -0.710 1.394
C -1.130 1.532 0.681
F -2.369 1.275 0.265
F -0.665 2.563 -0.030
F -1.211 1.925 1.960
H 0.453 -2.193 -0.347
H 0.740 -1.760 -2.030
H 0.105 0.605 -1.540
H -1.193 -0.520 -1.131
H 0.787 0.678 0.848
H -0.572 -0.432 2.309

0.349 eV higher:
16
positions
N 3.250 -0.712 -0.421
C 2.167 -1.038 -0.670
C 0.746 -1.397 -1.026
C -0.183 -0.165 -0.872
C -0.217 0.342 0.565
O -0.666 -0.709 1.403
C -1.160 1.523 0.691
F -2.365 1.249 0.262
F -0.679 2.532 -0.003
F -1.196 1.912 1.965
H 0.421 -2.202 -0.348
H 0.733 -1.750 -2.024
H 0.102 0.546 -1.510
H -1.193 -0.533 -1.148
H 0.821 0.676 0.881
H -0.593 -0.440 2.286

O=C1C=CC=C[C@H]1[N+](=O)[O-]

Relaxed:
15
positions
O -1.981 -0.238 1.487
C -1.103 -0.355 0.660
C -1.266 -1.112 -0.580
C -0.266 -1.187 -1.478
C 1.022 -0.535 -1.270
C 1.281 0.167 -0.162
C 0.263 0.289 0.927
N 0.050 1.759 1.191
O 0.707 2.261 2.086
O -0.722 2.343 0.452
H -2.227 -1.578 -0.740
H -0.413 -1.738 -2.397
H 1.773 -0.627 -2.039
H 2.233 0.657 -0.005
H 0.648 -0.108 1.866

0.433 eV higher:
15
positions
O -2.069 -0.226 1.570
C -1.103 -0.355 0.660
C -1.266 -1.112 -0.580
C -0.266 -1.187 -1.478
C 1.022 -0.535 -1.270
C 1.281 0.167 -0.162
C 0.263 0.289 0.927
N 0.050 1.759 1.191
O 0.707 2.261 2.086
O -0.722 2.343 0.452
H -2.227 -1.578 -0.740
H -0.413 -1.738 -2.397
H 1.773 -0.627 -2.039
H 2.233 0.657 -0.005
H 0.648 -0.108 1.866